Electron affinities of radicals (computed, gas phase, 298.15 K, ±2 kJ/mol)

radical: anion | electron affinity (kJ/mol)
CC(=O)OC(C[NH])Cc1ccc(N)cc1: CC(=O)OC(C[NH-])Cc1ccc(N)cc1 | 117
CC(=O)OC(CN)Cc1ccc([NH])cc1: CC(=O)OC(CN)Cc1ccc([NH-])cc1 | 170
C#Cc1c[nH]c([NH])n1: C#Cc1c[nH]c([NH-])n1 | 174
N#C[C]1CN(C#N)CCO1: N#C[C-]1CN(C#N)CCO1 | 194
[CH2]C(=O)OC(CN)Cc1ccc(N)cc1: [CH2-]C(=O)OC(CN)Cc1ccc(N)cc1 | 196
C#CC1=C[N]C(N)=N1: C#Cc1c[n-]c(N)n1 | 217
CC(=O)OC(CC(F)F)=N[O]: CC(=O)OC(CC(F)F)=N[O-] | 227
CC(=O)O[CH]S(=O)(=O)NCCO: CC(=O)O[CH-]S(=O)(=O)NCCO | 229
[CH2]C(=O)OC(CC(F)F)=NO: [CH2-]C(=O)OC(CC(F)F)=NO | 243
[C]#Cc1c[nH]c(N)n1: [C-]#Cc1c[nH]c(N)n1 | 259
[CH2]C(=O)OCS(=O)(=O)NCCO: [CH2-]C(=O)OCS(=O)(=O)NCCO | 290
CC(=O)OCS(=O)(=O)[N]CCO: CC(=O)OCS(=O)(=O)[N-]CCO | 332